Computed conformers (isolated molecules, atoms numbered as in the SMILES, hydrogens last, ±0.4 kJ/mol)

**C#CN(O)c1[nH]ncc1Sc1ccccc1**

conformer,shape,relative energy (kJ/mol)
1,C2-N3-O4-H18 136°; C2-N3-C5-N6 3°; C8-C9-S10-C11 87°; C9-S10-C11-C12 12°,0.00
2,C2-N3-O4-H18 -108°; C2-N3-C5-N6 -129°; C8-C9-S10-C11 99°; C9-S10-C11-C12 -18°,2.25
3,C2-N3-O4-H18 122°; C2-N3-C5-N6 -3°; C8-C9-S10-C11 -134°; C9-S10-C11-C12 -144°,2.35
4,C2-N3-O4-H18 103°; C2-N3-C5-N6 137°; C8-C9-S10-C11 111°; C9-S10-C11-C12 -17°,6.81

**CC(=O)NC[C@](C)(CO)n1cnnn1**

conformer,shape,relative energy (kJ/mol)
1,C1-C2-N4-C5 -178°; C2-N4-C5-C6 -93°; N4-C5-C6-C7 179°; C5-C6-C8-O9 61°; C6-C8-O9-H26 -82°; hydrogen bond O9-H···O3 1.84 Å,0.00
2,C1-C2-N4-C5 172°; C2-N4-C5-C6 94°; N4-C5-C6-C7 59°; C5-C6-C8-O9 -54°; C6-C8-O9-H26 81°; hydrogen bond O9-H···O3 1.85 Å,5.06
3,C1-C2-N4-C5 -175°; C2-N4-C5-C6 113°; N4-C5-C6-C7 -170°; C5-C6-C8-O9 -61°; C6-C8-O9-H26 -78°; hydrogen bond N4-H···O9 2.23 Å; hydrogen bond O9-H···N14 2.24 Å,12.15
4,C1-C2-N4-C5 -175°; C2-N4-C5-C6 -99°; N4-C5-C6-C7 74°; C5-C6-C8-O9 -40°; C6-C8-O9-H26 -64°; hydrogen bond O9-H···N14 2.14 Å,15.58
5,C1-C2-N4-C5 175°; C2-N4-C5-C6 97°; N4-C5-C6-C7 -63°; C5-C6-C8-O9 -48°; C6-C8-O9-H26 -58°; hydrogen bond O9-H···N14 2.09 Å,18.40

**CC(=O)O/C=N/C(=O)COC(F)(F)F**

conformer,shape,relative energy (kJ/mol)
1,C1-C2-O4-C5 179°; C2-O4-C5-N6 176°; C5-N6-C7-O8 -39°; N6-C7-C9-O10 -179°; C7-C9-O10-C11 94°,0.00
2,C1-C2-O4-C5 -180°; C2-O4-C5-N6 176°; C5-N6-C7-O8 -57°; N6-C7-C9-O10 -42°; C7-C9-O10-C11 163°,2.52
3,C1-C2-O4-C5 180°; C2-O4-C5-N6 180°; C5-N6-C7-O8 1°; N6-C7-C9-O10 180°; C7-C9-O10-C11 180°,3.00

**CC(=O)O/C=N\C(=O)COC(F)(F)F**

conformer,shape,relative energy (kJ/mol)
1,C1-C2-O4-C5 -178°; C2-O4-C5-N6 180°; C5-N6-C7-O8 95°; N6-C7-C9-O10 33°; C7-C9-O10-C11 -175°,0.00
2,C1-C2-O4-C5 179°; C2-O4-C5-N6 -180°; C5-N6-C7-O8 -93°; N6-C7-C9-O10 -31°; C7-C9-O10-C11 171°,0.07
3,C1-C2-O4-C5 -180°; C2-O4-C5-N6 -179°; C5-N6-C7-O8 -94°; N6-C7-C9-O10 -35°; C7-C9-O10-C11 126°,1.33
4,C1-C2-O4-C5 179°; C2-O4-C5-N6 -179°; C5-N6-C7-O8 85°; N6-C7-C9-O10 180°; C7-C9-O10-C11 -94°,2.16
5,C1-C2-O4-C5 -179°; C2-O4-C5-N6 179°; C5-N6-C7-O8 -82°; N6-C7-C9-O10 178°; C7-C9-O10-C11 175°,4.48

**Cc1ccc(CNC(=O)CCCl)cc1**

conformer,shape,relative energy (kJ/mol)
1,C4-C5-C6-N7 -124°; C5-C6-N7-C8 -102°; C6-N7-C8-O9 -6°; N7-C8-C10-C11 -131°; C8-C10-C11-Cl12 68°,0.00
2,C4-C5-C6-N7 -55°; C5-C6-N7-C8 100°; C6-N7-C8-O9 6°; N7-C8-C10-C11 130°; C8-C10-C11-Cl12 -68°,0.11
3,C4-C5-C6-N7 123°; C5-C6-N7-C8 102°; C6-N7-C8-O9 7°; N7-C8-C10-C11 132°; C8-C10-C11-Cl12 -68°,0.20
4,C4-C5-C6-N7 96°; C5-C6-N7-C8 -178°; C6-N7-C8-O9 -6°; N7-C8-C10-C11 -123°; C8-C10-C11-Cl12 67°,4.05
5,C4-C5-C6-N7 -78°; C5-C6-N7-C8 88°; C6-N7-C8-O9 9°; N7-C8-C10-C11 -172°; C8-C10-C11-Cl12 -180°,4.14

**O=C(OC/C=C/c1cnc2ccncc2c1)C1CCCCCCC1**

conformer,shape,relative energy (kJ/mol)
1,O1-C2-O3-C4 -2°; C2-O3-C4-C5 -84°; O3-C4-C5-C6 110°; C5-C6-C7-C8 -8°; O1-C2-C17-C18 25°,0.00
2,O1-C2-O3-C4 3°; C2-O3-C4-C5 83°; O3-C4-C5-C6 -114°; C5-C6-C7-C8 -11°; O1-C2-C17-C18 -128°,2.67
3,O1-C2-O3-C4 -1°; C2-O3-C4-C5 -173°; O3-C4-C5-C6 -121°; C5-C6-C7-C8 -158°; O1-C2-C17-C18 103°,2.71
4,O1-C2-O3-C4 3°; C2-O3-C4-C5 83°; O3-C4-C5-C6 -111°; C5-C6-C7-C8 -162°; O1-C2-C17-C18 -144°,3.97
5,O1-C2-O3-C4 -2°; C2-O3-C4-C5 -83°; O3-C4-C5-C6 111°; C5-C6-C7-C8 161°; O1-C2-C17-C18 -87°,4.28